## Calculated geometry (isolated molecules, Å, at the energy minimum)

26
C7H9N3O5S2
N -0.4585 -1.3987 3.3324
O -0.4855 2.5780 -3.1538
O -2.0801 1.2570 -0.8527
C -0.6816 -1.4758 0.2125
H 1.4306 -2.1287 2.9182
S 1.5052 0.0293 2.0202
O -1.2326 -0.4690 3.1773
C 0.0423 1.7283 -2.2520
S -1.0398 0.5288 -1.5046
H 0.8818 1.6288 0.4499
C 0.0373 -0.2222 -0.2934
C 0.7077 -1.5295 2.3719
H -0.3043 -3.1816 1.4711
N 1.6820 2.9431 -2.8978
H -0.9644 -2.1010 -0.6329
H 0.4825 4.0753 -4.2382
C 0.6069 3.2985 -3.5069
N 1.3039 1.8865 -2.0542
H -0.5550 1.0647 1.3354
C 0.2195 -2.2840 1.1393
O -0.5664 -2.2820 4.1667
C 0.3548 0.7550 0.8284
H 0.9428 -0.4894 -0.8428
H 1.1104 -2.6045 0.5985
H -1.5965 -1.1807 0.7293
O -1.3429 -0.4264 -2.5220
SMILES: O=[N+]([O-])[C@H]1CC[C@@H](S(=O)(=O)c2nnco2)CS1